Bonds broken and formed (calculated, isolated molecules, 298.15 K, bond dissociation enthalpies in kcal/mol, ±0.5 kcal/mol)

C#CCCC(C)CO + hydrogen peroxide (OO) -> hydroxyacetylene (C#CO) + CC(CO)CCO; broken C-C in C#CCCC(C)CO 126.1, O-O in hydrogen peroxide (OO) 50.1; formed C-O in hydroxyacetylene (C#CO) 122.4, C-O in CC(CO)CCO 95.8; ΔH 176.2 - 218.2 = -42.0 kcal/mol